# Enthalpies of isomers of C12H18N2O2 (calculated, gas phase, 298.15 K, from a machine-learned potential, ±0.3 kcal/mol)

| isomer | ΔH relative to the lowest isomer listed (kcal/mol) |
| --- | --- |
| CC(=O)N[C@@H]1[C@H](Oc2ccc[nH]2)[C@H]1C(C)C | 0.0 |
| CC(=O)N[C@@H]1[C@@H](Oc2ccc[nH]2)[C@@H]1C(C)C | 1.7 |
| CC(=O)N[C@@H]1[C@H](Oc2ccc[nH]2)[C@@H]1C(C)C | 2.3 |
| CC(=O)N[C@@H]1[C@@H](Oc2ccc[nH]2)[C@H]1C(C)C | 2.6 |